Bond lengths and angles of Oc1ccc(C2CC2)cc1 (computed, isolated molecules, atoms numbered as in the SMILES, hydrogens last):

bond	length (Å)
O1-C2	1.366
C2:C3	1.388
C3:C4	1.392
C4:C5	1.392
C5-C6	1.484
C6-C7	1.508
C7-C8	1.498
C5:C9	1.398
C9:C10	1.387
C10:C2	1.391
C8-C6	1.508

angle	value (degrees)
O1-C2-C3	122.7
O1-C2-C10	117.4
C3-C2-C10	119.8
C2-C3-C4	119.8
C3-C4-C5	121.5
C4-C5-C6	119.9
C4-C5-C9	117.7
C6-C5-C9	122.4
C5-C6-C7	120.8
C5-C6-C8	120.8
C7-C6-C8	59.6
C6-C7-C8	60.2
C7-C8-C6	60.2
C5-C9-C10	121.5